Calculated deprotonation enthalpies (gas phase, 298.15 K, ±0.03 eV):

COC(=O)C(CO)NC(=O)c1ccccc1:

ion formed	atom	deprotonation enthalpy (eV)
COC(=O)C(CO)[N-]C(=O)c1ccccc1	N	14.812
COC(=O)[C-](CO)NC(=O)c1ccccc1	C	15.229
COC(=O)C(C[O-])NC(=O)c1ccccc1	O	15.325

COC(=O)C(Cl)NC(=O)c1ccccc1:

ion formed	atom	deprotonation enthalpy (eV)
COC(=O)C(Cl)[N-]C(=O)c1ccccc1	N	14.722
COC(=O)[C-](Cl)NC(=O)c1ccccc1	C	15.308

COC(=O)C(NC(=O)c1ccccc1)C(=O)OC:

ion formed	atom	deprotonation enthalpy (eV)
COC(=O)[C-](NC(=O)c1ccccc1)C(=O)OC	C	14.805
COC(=O)C([N-]C(=O)c1ccccc1)C(=O)OC	N	14.950

COC(=O)C(NC(=O)c1ccccc1)C(F)(F)F:

ion formed	atom	deprotonation enthalpy (eV)
COC(=O)C([N-]C(=O)c1ccccc1)C(F)(F)F	N	14.674
COC(=O)[C-](NC(=O)c1ccccc1)C(F)(F)F	C	14.951

COC(=O)C(NC(=O)c1ccccc1)C1CC1:

ion formed	atom	deprotonation enthalpy (eV)
COC(=O)C([N-]C(=O)c1ccccc1)C1CC1	N	15.157
COC(=O)[C-](NC(=O)c1ccccc1)C1CC1	C	15.602

COC(=O)C(NC(=O)c1ccccc1)OC(C)=O:

ion formed	atom	deprotonation enthalpy (eV)
COC(=O)C([N-]C(=O)c1ccccc1)OC(C)=O	N	14.795
[CH2-]C(=O)OC(NC(=O)c1ccccc1)C(=O)OC	C	15.408
COC(=O)[C-](NC(=O)c1ccccc1)OC(C)=O	C	15.458

COC(=O)C(NC(=O)c1ccccc1)S(C)(=O)=O:

ion formed	atom	deprotonation enthalpy (eV)
COC(=O)C([N-]C(=O)c1ccccc1)S(C)(=O)=O	N	14.568
COC(=O)[C-](NC(=O)c1ccccc1)S(C)(=O)=O	C	14.722
[CH2-]S(=O)(=O)C(NC(=O)c1ccccc1)C(=O)OC	C	15.341

COC(=O)C(O)NC(=O)c1ccccc1:

ion formed	atom	deprotonation enthalpy (eV)
COC(=O)C(O)[N-]C(=O)c1ccccc1	N	14.756
COC(=O)C([O-])NC(=O)c1ccccc1	O	15.148
COC(=O)[C-](O)NC(=O)c1ccccc1	C	15.582